**Calculated proton affinity by substituent (gas phase, 298.15 K, machine-learned potential, ±0.5 kcal/mol)**

{"substituent": "cyano", "molecule": "CSN1CCC(C#N)CC1", "product": "CS[NH+]1CCC(C#N)CC1", "proton_affinity_kcal_per_mol": 215.6}
{"substituent": "bromo", "molecule": "CSN1CCC(Br)CC1", "product": "CS[NH+]1CCC(Br)CC1", "proton_affinity_kcal_per_mol": 217.2}
{"substituent": "acetoxy", "molecule": "CSN1CCC(OC(C)=O)CC1", "product": "CS[NH+]1CCC(OC(C)=O)CC1", "proton_affinity_kcal_per_mol": 222.6}
{"substituent": "methyl", "molecule": "CSN1CCC(C)CC1", "product": "CS[NH+]1CCC(C)CC1", "proton_affinity_kcal_per_mol": 223.5}
{"substituent": "cyclopropyl", "molecule": "CSN1CCC(C2CC2)CC1", "product": "CS[NH+]1CCC(C2CC2)CC1", "proton_affinity_kcal_per_mol": 224.1}
{"substituent": "benzyl", "molecule": "CSN1CCC(Cc2ccccc2)CC1", "product": "CS[NH+]1CCC(Cc2ccccc2)CC1", "proton_affinity_kcal_per_mol": 224.3}
{"substituent": "phenyl", "molecule": "CSN1CCC(c2ccccc2)CC1", "product": "CS[NH+]1CCC(c2ccccc2)CC1", "proton_affinity_kcal_per_mol": 226.2}
{"substituent": "methoxycarbonyl", "molecule": "COC(=O)C1CCN(SC)CC1", "product": "COC(=O)C1CC[NH+](SC)CC1", "proton_affinity_kcal_per_mol": 226.3}